**Proton affinities (computed, isolated molecules, 298.15 K, machine-learned potential, ±1.9 kJ/mol)**

C=C=CCCOC

ion formed: atom, proton affinity (kJ/mol)
- C=C=CCC[OH+]C: O, 844.0

C=C=CCN(C)C

- C=C=CC[NH+](C)C: N, 961.7

C=C=CCNC(C)=O

- C=C=CCNC(C)=[OH+]: O, 899.3

C=C=CCOC(C)=O

- C=C=CCOC(C)=[OH+]: O, 837.5
- C=C=CC[OH+]C(C)=O: O, 764.1

C=C=CCOC(F)(F)F

- C=C=CC[OH+]C(F)(F)F: O, 713.7